Geometry and vibrations of BrN1CCCC1, C4H8BrN, computed (gas phase, Å, at the energy minimum):

14
BrN1CCCC1
C 0.44 -0.55 1.06
H -0.41 -1.69 -0.59
H -1.56 -1.43 0.74
Br -2.34 0.01 -1.84
H 0.10 -0.31 2.06
H 0.92 1.58 1.00
H -0.06 1.92 -1.17
H 2.04 0.60 0.06
C -0.74 -0.99 0.19
C 1.00 0.71 0.35
N -1.16 0.29 -0.40
C 0.10 0.88 -0.87
H 1.18 -1.35 1.14
H 0.50 0.32 -1.73

Harmonic vibrations (cm^-1): 102, 173, 245, 315, 409, 639, 719, 818, 857, 913, 960, 974, 990, 1067, 1122, 1145, 1221, 1223, 1257, 1280, 1323, 1325, 1354, 1374, 1493, 1510, 1512, 1531, 2993, 2995, 3077, 3086, 3116, 3122, 3126, 3141
Zero-point energy: 75.1 kcal/mol
Entropy at 298.15 K (vibrations below 60 cm^-1 counted as 60): 337.2 J/(mol K)
Rotational constants (GHz): 6.886, 1.270, 1.118